## Calculated bonds broken and formed (gas phase, 298.15 K, bond dissociation enthalpies in kcal/mol, from a machine-learned potential, ±0.6 kcal/mol)

CS(=O)(=O)c1cc(C(=O)O)no1 + chloromethane (CCl) -> acetic acid (CC(=O)O) + CS(=O)(=O)c1cc(Cl)no1: ΔH 0.3 kcal/mol
  broken: C-C in CS(=O)(=O)c1cc(C(=O)O)no1 106.3, C-Cl in chloromethane (CCl) 83.6
  formed: C-C in acetic acid (CC(=O)O) 93.8, C-Cl in CS(=O)(=O)c1cc(Cl)no1 95.8